Isomers (computed, isolated molecules, 298.15 K)

**C15H14O2 (±3 kJ/mol)**

| isomer | enthalpy above the lowest of these (kJ/mol) |
| --- | --- |
| COc1ccc([C@H]2[C@@H]3[C@@H](c4ccco4)[C@H]23)cc1 | 341 |
| C=C(/C=C/c1ccc(OC)cc1)c1ccco1 | 214 |
| O=Cc1cccc(OCCc2ccccc2)c1 | 73 |
| CC(=O)COc1cccc(-c2ccccc2)c1 | 55 |
| O=C(Cc1ccccc1)OCc1ccccc1 | 0 |

**C10H10ClNO2Si (±1 kJ/mol)**

| isomer | enthalpy above the lowest of these (kJ/mol) |
| --- | --- |
| O=C1NC(=O)[C@@H](c2ccc(Cl)cc2)[C@H]1[SiH3] | 2 |
| O=C1NC(=O)[C@@H](c2ccc(Cl)cc2)[C@@H]1[SiH3] | 0 |

**C19H28N2O (±1.3 kJ/mol)**

| isomer | enthalpy above the lowest of these (kJ/mol) |
| --- | --- |
| CC(=O)c1c[nH]cc1/C=N\[C@@H]1CCC[C@@H]2[C@@H](C(C)C)[C@H](C)[C@@H]21 | 40 |
| CC(=O)c1c[nH]cc1/C=N/[C@@H]1CCC[C@@H]2[C@@H](C(C)C)[C@H](C)[C@@H]21 | 16 |
| CC(=O)c1c[nH]cc1/C=N/[C@@H]1CCC[C@H]2[C@H](C(C)C)[C@H](C)[C@H]21 | 1 |
| CC(=O)c1c[nH]cc1/C=N/[C@@H]1CCC[C@@H]2[C@H](C(C)C)[C@@H](C)[C@@H]21 | 0 |

**C11H8FNO (±1 kJ/mol)**

| isomer | enthalpy above the lowest of these (kJ/mol) |
| --- | --- |
| N#Cc1ccc(/C=C\C(=O)CF)cc1 | 22 |
| N#Cc1ccc(/C=C/C(=O)CF)cc1 | 0 |